Conformers, computed (gas phase, atoms numbered as in the SMILES, hydrogens last, ±0.1 kcal/mol):

C=Cc1cccc(OC[N+](=O)[O-])c1

conformer	shape	energy above the lowest (kcal/mol)
1	C1-C2-C3-C4 168°; C6-C7-O8-C9 172°; C7-O8-C9-N10 76°; O8-C9-N10-O11 16°	0.00
2	C1-C2-C3-C4 9°; C6-C7-O8-C9 -8°; C7-O8-C9-N10 78°; O8-C9-N10-O11 10°	0.25
3	C1-C2-C3-C4 173°; C6-C7-O8-C9 9°; C7-O8-C9-N10 -78°; O8-C9-N10-O11 -9°	0.27
4	C1-C2-C3-C4 -7°; C6-C7-O8-C9 -173°; C7-O8-C9-N10 -77°; O8-C9-N10-O11 171°	0.38

C=Cc1cccc(OCc2ccccc2)c1

conformer	shape	energy above the lowest (kcal/mol)
1	C1-C2-C3-C4 -166°; C6-C7-O8-C9 -177°; C7-O8-C9-C10 -72°; O8-C9-C10-C11 -29°	0.00
2	C1-C2-C3-C4 -3°; C6-C7-O8-C9 -2°; C7-O8-C9-C10 74°; O8-C9-C10-C11 25°	0.49
3	C1-C2-C3-C4 8°; C6-C7-O8-C9 -177°; C7-O8-C9-C10 -74°; O8-C9-C10-C11 -23°	0.52
4	C1-C2-C3-C4 -176°; C6-C7-O8-C9 -2°; C7-O8-C9-C10 74°; O8-C9-C10-C11 -155°	0.56

CC(=O)COc1cccc(Br)c1

conformer	shape	energy above the lowest (kcal/mol)
1	C1-C2-C4-O5 25°; C2-C4-O5-C6 74°; C4-O5-C6-C7 -3°	0.00
2	C1-C2-C4-O5 -25°; C2-C4-O5-C6 -74°; C4-O5-C6-C7 -178°	0.11
3	C1-C2-C4-O5 6°; C2-C4-O5-C6 -179°; C4-O5-C6-C7 -180°	0.51
4	C1-C2-C4-O5 -6°; C2-C4-O5-C6 -178°; C4-O5-C6-C7 -1°	0.56
5	C1-C2-C4-O5 -179°; C2-C4-O5-C6 75°; C4-O5-C6-C7 179°	1.78

CC(=O)COc1cccc(C#N)c1

conformer	shape	energy above the lowest (kcal/mol)
1	C1-C2-C4-O5 27°; C2-C4-O5-C6 73°; C4-O5-C6-C7 -1°	0.00
2	C1-C2-C4-O5 26°; C2-C4-O5-C6 73°; C4-O5-C6-C7 179°	0.18
3	C1-C2-C4-O5 4°; C2-C4-O5-C6 -178°; C4-O5-C6-C7 179°	0.41
4	C1-C2-C4-O5 2°; C2-C4-O5-C6 179°; C4-O5-C6-C7 1°	0.50
5	C1-C2-C4-O5 179°; C2-C4-O5-C6 75°; C4-O5-C6-C7 178°	1.21

CC(=O)COc1cccc(C(F)(F)F)c1

conformer	shape	energy above the lowest (kcal/mol)
1	C1-C2-C4-O5 25°; C2-C4-O5-C6 73°; C4-O5-C6-C7 -1°; C9-C10-C11-F12 -147°	0.00
2	C1-C2-C4-O5 25°; C2-C4-O5-C6 73°; C4-O5-C6-C7 178°; C9-C10-C11-F12 97°	0.04
3	C1-C2-C4-O5 24°; C2-C4-O5-C6 73°; C4-O5-C6-C7 179°; C9-C10-C11-F12 20°	0.04
4	C1-C2-C4-O5 3°; C2-C4-O5-C6 -178°; C4-O5-C6-C7 179°; C9-C10-C11-F12 104°	0.35
5	C1-C2-C4-O5 2°; C2-C4-O5-C6 179°; C4-O5-C6-C7 0°; C9-C10-C11-F12 160°	0.47

CC(=O)COc1cccc(Cc2ccccc2)c1

conformer	shape	energy above the lowest (kcal/mol)
1	C1-C2-C4-O5 20°; C2-C4-O5-C6 74°; C4-O5-C6-C7 176°; C9-C10-C11-C12 126°; C10-C11-C12-C13 112°	0.00
2	C1-C2-C4-O5 24°; C2-C4-O5-C6 73°; C4-O5-C6-C7 179°; C9-C10-C11-C12 -167°; C10-C11-C12-C13 85°	0.47
3	C1-C2-C4-O5 24°; C2-C4-O5-C6 74°; C4-O5-C6-C7 -2°; C9-C10-C11-C12 -55°; C10-C11-C12-C13 119°	0.81
4	C1-C2-C4-O5 26°; C2-C4-O5-C6 73°; C4-O5-C6-C7 180°; C9-C10-C11-C12 -46°; C10-C11-C12-C13 116°	0.95
5	C1-C2-C4-O5 -9°; C2-C4-O5-C6 -180°; C4-O5-C6-C7 -1°; C9-C10-C11-C12 56°; C10-C11-C12-C13 -119°	1.44